Distorted molecules: computed forces (eV/Å, ±0.009) and positions (Å); atoms in the order of the SMILES, hydrogens last

# C[C@@H]1C=C[C@H](CF)C=C1

Energy above the relaxed shape: 4.934 eV

20
forces, positions
C 5.001 -3.569 3.362 -2.080 -1.489 0.475
C -0.311 -4.895 -6.186 -0.389 -1.319 0.517
C 0.289 3.464 1.296 0.245 -0.533 1.473
C -4.117 -6.773 -4.902 0.935 0.629 1.154
C 8.046 -8.783 1.647 1.143 1.119 -0.258
C -6.295 11.004 -4.823 0.735 2.336 -0.332
F 0.817 0.366 1.514 1.030 2.770 -1.762
C -2.181 -4.241 -1.981 0.796 0.159 -1.315
C -1.965 2.642 -0.653 0.216 -1.069 -0.934
H -1.547 2.326 -0.359 -2.479 -0.563 0.360
H -0.487 1.380 -1.893 -2.205 -2.003 1.528
H -0.324 0.299 -0.461 -2.276 -2.273 -0.240
H -1.237 1.635 1.323 0.040 -2.432 0.480
H 1.100 0.621 0.514 -0.156 -0.808 2.450
H 3.117 4.533 5.972 1.276 1.091 1.890
H -2.821 -0.187 0.638 2.423 1.216 -0.415
H 0.664 -0.745 1.361 -0.367 2.487 -0.568
H 0.799 -0.571 -0.155 0.965 3.155 0.356
H 0.143 0.385 2.911 0.937 0.267 -2.487
H 1.313 1.110 0.877 -0.260 -1.785 -1.693

# CC(C)(C)CON=O

Energy above the relaxed shape: 0.281 eV

19
forces, positions
C -0.036 -0.398 0.389 0.389 -0.228 1.790
C 0.632 0.600 -1.436 -0.094 0.133 0.432
C 0.231 -0.056 -1.820 -1.610 0.016 0.341
C 0.009 -0.572 -0.540 0.349 1.570 0.114
C -1.642 0.803 -0.488 0.597 -0.818 -0.551
O 0.876 -0.748 0.772 0.164 -0.475 -1.912
N -1.551 1.741 -2.636 0.816 -1.371 -2.782
O 1.050 -1.164 2.225 0.494 -1.070 -3.918
H 0.051 0.522 0.516 -0.086 0.399 2.518
H -0.215 -0.874 0.207 0.088 -1.224 2.031
H 0.332 0.305 0.122 1.465 -0.203 1.870
H -0.194 -0.049 0.252 -1.909 -1.015 0.511
H -0.399 0.180 0.309 -2.058 0.685 1.052
H 0.308 -0.155 1.241 -1.953 0.279 -0.706
H 0.303 -0.096 0.325 1.426 1.681 0.113
H -0.343 -0.028 -0.333 0.047 1.886 -0.872
H -0.239 0.615 0.632 -0.083 2.239 0.819
H 1.015 0.216 0.073 1.654 -0.760 -0.500
H -0.186 -0.843 0.191 0.282 -1.820 -0.367

# C=C(/C=C/CC)CF

Energy above the relaxed shape: 5.710 eV

19
forces, positions
C -13.179 -0.532 4.365 1.346 -1.600 2.222
C 3.412 -0.102 0.672 0.294 -1.116 1.427
C -11.875 1.460 -0.573 0.716 -0.531 0.138
C 2.091 -7.824 12.311 -0.191 0.163 -0.854
C 4.057 5.286 -7.092 0.283 0.591 -1.971
C -1.623 -6.015 -10.122 -0.193 2.227 -1.845
C 1.669 -3.024 -0.832 -1.176 -1.161 1.770
F -0.087 1.379 -2.617 -1.390 -1.822 3.050
H 1.050 0.963 -2.708 1.005 -2.032 3.295
H 9.303 0.252 -2.500 2.236 -1.591 2.019
H 8.525 0.635 -1.659 1.600 -0.382 -0.099
H -1.699 0.451 -0.426 -1.180 0.063 -0.530
H 0.617 0.246 -0.511 -0.331 0.206 -2.791
H -3.968 0.900 0.514 1.559 0.376 -2.163
H -0.673 -0.030 1.663 0.106 2.584 -2.908
H -0.907 -0.196 0.200 -1.250 2.281 -1.789
H 4.470 4.718 6.445 0.237 2.769 -1.237
H -0.295 0.000 1.945 -1.560 -1.715 0.837
H -0.886 1.434 0.927 -1.582 -0.202 1.673

# NC(=O)[C@H](O)C(=O)C[C@@H]1CO1

Energy above the relaxed shape: 0.376 eV

20
forces, positions
N 0.013 -0.007 -0.005 2.613 -1.916 -0.324
C -0.016 0.019 -0.001 1.330 -1.511 -0.350
O -0.007 -0.015 0.005 0.368 -2.245 -0.220
C 0.000 -0.009 -0.015 1.163 0.003 -0.550
O 0.011 0.020 0.017 2.381 0.634 -0.825
C 0.016 -0.006 0.002 0.530 0.626 0.690
O -0.011 0.007 0.005 1.169 1.454 1.306
C -0.012 0.011 -0.010 -0.883 0.252 1.039
C 0.042 -0.074 -0.028 -1.822 1.163 0.287
C 4.907 -3.993 0.991 -3.039 0.644 -0.332
O 0.112 0.053 -0.030 -1.888 0.950 -1.126
H -0.006 -0.001 0.001 2.804 -2.899 -0.272
H 0.005 0.006 0.004 3.334 -1.254 -0.545
H 0.000 -0.002 0.003 0.455 0.126 -1.375
H -0.001 -0.013 -0.018 2.503 1.272 -0.104
H 0.000 0.003 0.006 -1.068 -0.782 0.756
H 0.002 -0.004 0.004 -1.021 0.390 2.111
H -0.002 0.002 0.001 -1.790 2.210 0.567
H -5.132 4.043 -0.965 -3.782 1.222 -0.468
H 0.079 -0.042 0.035 -3.257 -0.413 -0.244

# CO[C@](O)(S)CC(=O)O

Energy above the relaxed shape: 0.774 eV

17
forces, positions
C -0.008 0.016 -0.020 -0.129 2.059 -1.094
O -0.235 -0.272 -0.237 -0.385 1.016 -0.159
C 0.497 -0.220 -0.588 -0.222 -0.279 -0.650
O 1.063 0.126 0.450 0.976 -0.463 -1.327
S -3.560 1.481 2.897 -1.277 -0.805 -2.058
C -0.227 -0.004 -0.119 -0.343 -1.176 0.580
C 0.024 0.031 0.007 0.773 -0.904 1.550
O -0.009 -0.001 0.008 1.922 -0.690 1.237
O -0.024 -0.004 -0.025 0.377 -0.957 2.827
H -0.008 -0.002 -0.003 0.915 2.061 -1.396
H 0.002 0.010 0.007 -0.371 2.982 -0.578
H -0.001 -0.003 -0.004 -0.761 1.948 -1.975
H 0.152 0.016 -0.056 1.668 -0.500 -0.648
H 2.293 -1.158 -2.327 -2.519 -0.334 -1.156
H 0.008 0.000 0.004 -0.275 -2.216 0.265
H 0.016 -0.011 -0.002 -1.303 -1.018 1.065
H 0.014 -0.004 0.008 1.162 -0.798 3.367

# CC(=O)OCC(=O)/C=C\S(C)(=O)=O

Energy above the relaxed shape: 0.151 eV

23
forces, positions
C 0.005 -0.006 -0.001 2.024 -1.648 3.418
C 0.001 0.018 -0.004 0.927 -1.369 2.442
O 0.002 -0.004 0.000 -0.148 -0.887 2.701
O -0.012 0.002 0.011 1.280 -1.713 1.188
C 0.012 -0.028 -0.010 0.267 -1.430 0.230
C 0.021 0.035 0.007 -0.028 0.057 0.166
O -0.027 -0.021 -0.005 0.831 0.894 0.303
C -0.014 0.007 -0.021 -1.463 0.454 -0.023
C 0.004 -0.007 0.013 -2.001 0.869 -1.167
S -0.073 0.009 0.054 -1.078 0.866 -2.669
C -1.872 -0.112 3.061 -0.205 2.397 -2.631
O 0.018 -0.006 -0.001 -0.109 -0.191 -2.579
O 0.018 0.005 0.005 -2.021 0.895 -3.746
H 0.001 -0.002 0.003 1.666 -1.466 4.425
H 0.004 0.004 0.002 2.366 -2.674 3.312
H -0.003 -0.003 -0.002 2.863 -0.991 3.199
H 0.000 0.001 0.001 -0.640 -1.986 0.461
H -0.008 0.004 0.004 0.656 -1.737 -0.737
H 0.004 -0.008 0.004 -2.060 0.413 0.881
H 0.006 -0.003 -0.001 -3.026 1.198 -1.261
H 1.989 0.151 -3.200 0.321 2.435 -3.482
H -0.062 -0.004 0.027 0.451 2.396 -1.763
H -0.016 -0.029 0.055 -0.923 3.212 -2.592